## Conformers (calculated, isolated molecules, atoms numbered as in the SMILES, hydrogens last, machine-learned potential, ±0.4 kJ/mol)

### CC(C)(C)NCO[C@H]1CC[C@@]1(O)F

conformer: shape | energy above the lowest (kJ/mol)
1: C1-C2-N5-C6 -171°; C2-N5-C6-O7 -178°; N5-C6-O7-C8 62°; C6-O7-C8-C9 173°; C10-C11-O12-H31 -159°; hydrogen bond O12-H···N5 2.00 Å | 0.00
2: C1-C2-N5-C6 -177°; C2-N5-C6-O7 -73°; N5-C6-O7-C8 176°; C6-O7-C8-C9 177°; C10-C11-O12-H31 59° | 18.66
3: C1-C2-N5-C6 50°; C2-N5-C6-O7 62°; N5-C6-O7-C8 107°; C6-O7-C8-C9 179°; C10-C11-O12-H31 59° | 21.73
4: C1-C2-N5-C6 177°; C2-N5-C6-O7 -89°; N5-C6-O7-C8 -62°; C6-O7-C8-C9 -179°; C10-C11-O12-H31 -159° | 22.79
5: C1-C2-N5-C6 -52°; C2-N5-C6-O7 76°; N5-C6-O7-C8 -178°; C6-O7-C8-C9 77°; C10-C11-O12-H31 -174° | 23.45

### CC(=O)O[C@H](CC(=O)O)Cc1ccco1

1: C1-C2-O4-C5 -180°; C2-O4-C5-C6 -79°; O4-C5-C6-C7 177°; C5-C6-C7-O8 -10°; C6-C7-O9-H22 179° | 0.00
2: C1-C2-O4-C5 176°; C2-O4-C5-C6 -153°; O4-C5-C6-C7 66°; C5-C6-C7-O8 18°; C6-C7-O9-H22 -178° | 0.20
3: C1-C2-O4-C5 -179°; C2-O4-C5-C6 -158°; O4-C5-C6-C7 176°; C5-C6-C7-O8 -11°; C6-C7-O9-H22 179° | 0.26
4: C1-C2-O4-C5 -175°; C2-O4-C5-C6 -162°; O4-C5-C6-C7 179°; C5-C6-C7-O8 109°; C6-C7-O9-H22 179° | 2.18
5: C1-C2-O4-C5 -178°; C2-O4-C5-C6 -82°; O4-C5-C6-C7 172°; C5-C6-C7-O8 -3°; C6-C7-O9-H22 179° | 3.33

### O=CCN(C=O)CC=O

1: O1-C2-C3-N4 2°; C2-C3-N4-C5 108°; C3-N4-C5-O6 1°; C3-N4-C7-C8 -67°; N4-C7-C8-O9 0° | 0.00
2: O1-C2-C3-N4 1°; C2-C3-N4-C5 -116°; C3-N4-C5-O6 180°; C3-N4-C7-C8 -102°; N4-C7-C8-O9 162° | 5.94
3: O1-C2-C3-N4 130°; C2-C3-N4-C5 108°; C3-N4-C5-O6 -4°; C3-N4-C7-C8 -72°; N4-C7-C8-O9 -4° | 8.22

### Nc1cc(CCCO)nc(F)n1

1: H13-N1-C2-C3 170°; C3-C4-C5-C6 -106°; C4-C5-C6-C7 -81°; C5-C6-C7-O8 74°; C6-C7-O8-H22 -60°; hydrogen bond O8-H···N9 1.96 Å | 0.00
2: H13-N1-C2-C3 -12°; C3-C4-C5-C6 -112°; C4-C5-C6-C7 -79°; C5-C6-C7-O8 77°; C6-C7-O8-H22 -60°; hydrogen bond O8-H···N9 1.94 Å | 0.13
3: H13-N1-C2-C3 18°; C3-C4-C5-C6 -116°; C4-C5-C6-C7 61°; C5-C6-C7-O8 58°; C6-C7-O8-H22 178° | 2.00
4: H13-N1-C2-C3 -168°; C3-C4-C5-C6 150°; C4-C5-C6-C7 -73°; C5-C6-C7-O8 57°; C6-C7-O8-H22 44° | 4.71
5: H13-N1-C2-C3 -19°; C3-C4-C5-C6 -116°; C4-C5-C6-C7 178°; C5-C6-C7-O8 -62°; C6-C7-O8-H22 -69° | 5.90

### CCCC#CF

conformer: shape; energy above the lowest (kJ/mol)
1: C1-C2-C3-C4 -63°; 0.00
2: C1-C2-C3-C4 -180°; 0.17

### C[Si](C)(C)c1ccc(Cc2ccccc2)[nH]1

conformer: shape | energy above the lowest (kJ/mol)
1: C1-Si2-C5-C6 24°; C7-C8-C9-C10 -145°; C8-C9-C10-C11 -110° | 0.00
2: C1-Si2-C5-C6 23°; C7-C8-C9-C10 144°; C8-C9-C10-C11 -64° | 0.01
3: C1-Si2-C5-C6 -150°; C7-C8-C9-C10 132°; C8-C9-C10-C11 -51° | 0.12
4: C1-Si2-C5-C6 27°; C7-C8-C9-C10 137°; C8-C9-C10-C11 -50° | 0.18
5: C1-Si2-C5-C6 -83°; C7-C8-C9-C10 -135°; C8-C9-C10-C11 -131° | 0.34